Calculated conformers (isolated molecules, atoms numbered as in the SMILES, hydrogens last, ±0.1 kcal/mol)

**COC(=O)c1ccc(CN)s1**

| conformer | shape | relative energy (kcal/mol) |
| --- | --- | --- |
| 1 | C1-O2-C3-O4 0°; O2-C3-C5-C6 -179°; C7-C8-C9-N10 -98°; C8-C9-N10-H19 -63° | 0.00 |
| 2 | C1-O2-C3-O4 1°; O2-C3-C5-C6 2°; C7-C8-C9-N10 -99°; C8-C9-N10-H19 -63° | 0.18 |
| 3 | C1-O2-C3-O4 0°; O2-C3-C5-C6 179°; C7-C8-C9-N10 -29°; C8-C9-N10-H19 -67° | 0.43 |
| 4 | C1-O2-C3-O4 0°; O2-C3-C5-C6 0°; C7-C8-C9-N10 -28°; C8-C9-N10-H19 174° | 0.55 |
| 5 | C1-O2-C3-O4 1°; O2-C3-C5-C6 0°; C7-C8-C9-N10 77°; C8-C9-N10-H19 60° | 1.28 |

**COC(=O)c1ccc(F)s1**

| conformer | shape | relative energy (kcal/mol) |
| --- | --- | --- |
| 1 | C1-O2-C3-O4 0°; O2-C3-C5-C6 180° | 0.00 |
| 2 | C1-O2-C3-O4 0°; O2-C3-C5-C6 0° | 0.17 |
| 3 | C1-O2-C3-O4 1°; O2-C3-C5-C6 1° | 1.25 |

**COC(=O)c1ccc(OC)s1**

| conformer | shape | relative energy (kcal/mol) |
| --- | --- | --- |
| 1 | C1-O2-C3-O4 0°; O2-C3-C5-C6 -180°; C7-C8-O9-C10 0° | 0.00 |
| 2 | C1-O2-C3-O4 0°; O2-C3-C5-C6 -1°; C7-C8-O9-C10 0° | 0.21 |
| 3 | C1-O2-C3-O4 0°; O2-C3-C5-C6 0°; C7-C8-O9-C10 180° | 0.37 |
| 4 | C1-O2-C3-O4 0°; O2-C3-C5-C6 179°; C7-C8-O9-C10 180° | 0.37 |

**COC(=O)c1ccc(S)s1**

| conformer | shape | relative energy (kcal/mol) |
| --- | --- | --- |
| 1 | C1-O2-C3-O4 0°; O2-C3-C5-C6 -179°; C7-C8-S9-H16 111° | 0.00 |
| 2 | C1-O2-C3-O4 0°; O2-C3-C5-C6 1°; C7-C8-S9-H16 115° | 0.26 |
| 3 | C1-O2-C3-O4 0°; O2-C3-C5-C6 0°; C7-C8-S9-H16 3° | 1.47 |

**COC(=O)c1ccc(SC)s1**

| conformer | shape | relative energy (kcal/mol) |
| --- | --- | --- |
| 1 | C1-O2-C3-O4 -1°; O2-C3-C5-C6 179°; C7-C8-S9-C10 -99° | 0.00 |
| 2 | C1-O2-C3-O4 0°; O2-C3-C5-C6 -1°; C7-C8-S9-C10 -111° | 0.27 |
| 3 | C1-O2-C3-O4 0°; O2-C3-C5-C6 180°; C7-C8-S9-C10 1° | 0.39 |

**COC(=O)c1ccc([N+](=O)[O-])s1**

| conformer | shape | relative energy (kcal/mol) |
| --- | --- | --- |
| 1 | C1-O2-C3-O4 0°; O2-C3-C5-C6 180°; C7-C8-N9-O10 -180° | 0.00 |
| 2 | C1-O2-C3-O4 0°; O2-C3-C5-C6 0°; C7-C8-N9-O10 0° | 0.33 |